Geometry (computed, isolated molecules, Å, at the energy minimum)

C#CCC(=O)/C=C\C[N+](=O)[O-], C7H7NO3

Rotational constants (GHz): 2.861, 0.446, 0.417

18
C7H7NO3
H -0.8340 -0.1681 2.4114
C 1.2864 -1.0400 -2.5751
O -0.4412 2.2497 3.6904
H 0.5624 0.8255 2.0456
H 1.6271 -2.5744 -1.1636
O 0.8450 -1.3623 0.8517
C 0.8428 -1.8876 -1.4732
C -0.5334 0.0236 -0.4755
C 0.4245 -1.0782 -0.2523
C -0.9641 0.8261 0.5056
O -2.2216 2.2637 2.4535
H -0.8969 0.1745 -1.4823
H -0.0196 -2.4793 -1.7916
H 1.9833 0.3290 -4.2411
N -1.1078 1.8589 2.7474
H -1.6917 1.5937 0.2819
C 1.6517 -0.3070 -3.4582
C -0.5127 0.7521 1.9254

C#CCC(=O)/C=C\Cc1ccccc1, C13H12O

Rotational constants (GHz): 2.040, 0.295, 0.272

26
C13H12O
C 1.1289 -0.2635 0.5210
H -1.6090 3.3205 3.3681
C 1.3907 -2.0197 -2.8542
H 0.1058 -0.9109 2.2533
C 0.6577 -1.4201 -1.6547
H 0.7147 -2.7261 -3.3307
H 4.6150 -3.6427 -1.9348
H -3.3220 2.3876 -0.4433
C 2.6580 -2.6543 -2.5087
H 1.5734 -1.2053 -3.5610
C -2.5524 2.9907 1.4679
C 3.6980 -3.1775 -2.1988
O -0.5426 -1.5747 -1.5498
H -0.6906 -1.3666 0.7385
C -0.9158 1.5147 2.4400
C -0.1459 -0.5763 1.2453
H 1.8410 0.3355 1.0794
H -3.1544 3.8868 1.5192
C -1.6847 2.6725 2.5060
H 2.4645 -0.3488 -1.0824
H -1.9411 0.3334 -0.5569
C -1.0047 0.6649 1.3393
C -1.8745 0.9927 0.2987
C -2.6457 2.1471 0.3651
C 1.4823 -0.6256 -0.7209
H -0.2466 1.2653 3.2542

C#CC/C=C\C(=O)CBr, C7H7BrO

Rotational constants (GHz): 3.637, 0.375, 0.354

16
C7H7BrO
C 1.0347 -2.1691 3.3305
H -1.1758 1.7271 0.0641
H -0.5413 1.0500 -3.5504
C -0.2504 0.5069 -1.5000
C 0.8715 -1.7074 2.2297
O 0.4173 -0.4569 -1.8223
C -0.8153 1.4170 -2.5693
H 1.1854 -2.5851 4.2949
C -0.5784 0.8410 -0.1024
H 1.6200 -0.9061 0.4355
C -0.1847 0.1127 0.9521
Br -0.0575 3.1951 -2.3750
H -0.4915 0.4408 1.9372
C 0.6602 -1.1320 0.9030
H 0.1969 -1.8675 0.2445
H -1.8911 1.5334 -2.4720

C#CC/C=C/C(=O)CC#N, C8H7NO

Rotational constants (GHz): 1.769, 0.837, 0.588

17
C8H7NO
H 2.9730 -1.0630 0.4941
H -0.0490 -4.0168 0.5485
H -2.0432 1.8189 1.3994
N -3.3877 -0.0579 -0.7271
H -0.5099 -0.4685 0.2164
C 1.3029 -2.2597 0.0805
C -1.9410 1.8565 0.3128
O 0.1832 2.7369 -0.2494
C 0.5819 -3.1907 0.3330
H 2.0397 1.0788 -0.4460
C 1.4372 0.2038 -0.2298
H -2.2853 2.8298 -0.0268
C 0.1346 0.3752 0.0066
C 2.1523 -1.1132 -0.2256
C -0.4520 1.7319 -0.0215
H 2.6238 -1.2579 -1.2006
C -2.7606 0.7959 -0.2646

C#CC/C=C\C(=O)CC#N, C8H7NO

Rotational constants (GHz): 3.861, 0.549, 0.491

17
C8H7NO
C 0.7219 1.0293 -2.5575
H -0.4189 0.7450 1.9359
C 0.3762 0.1419 -1.3569
O 0.4198 -1.0632 -1.4937
C -0.0698 2.2521 -2.6383
H -0.9160 -2.2997 4.7657
C 0.0601 0.8128 -0.0865
H -0.9691 -1.7746 0.5680
H 0.7265 -1.7616 0.9008
C -0.7172 -2.0252 3.7599
H 0.5969 0.4376 -3.4607
H 1.7761 1.3025 -2.4760
H 0.0352 1.8938 -0.0870
C -0.2220 -1.3375 1.2326
N -0.7066 3.2161 -2.6755
C -0.2004 0.1560 1.0542
C -0.4926 -1.7253 2.6150

C#CC/C=C/C(=O)CC(C)(C)C, C11H16O

Rotational constants (GHz): 1.992, 0.373, 0.339

28
C11H16O
H -1.9593 -0.0298 -3.4063
H 0.5203 -0.1208 5.7339
H 3.2632 -1.9505 3.1079
H -1.4218 0.2502 0.2896
C 1.7446 -1.7214 1.6448
H 0.3472 -0.2136 2.0965
O 1.0164 -1.1447 -1.0052
C 0.9907 -0.6764 4.9613
H -2.4552 -0.6801 -1.8440
C -2.0203 2.0098 -1.6273
C 2.1807 -2.0802 3.0343
C -0.9738 0.8997 -1.7251
C -0.5462 0.5511 -0.2983
H 0.6651 2.2822 -2.0502
C 0.4939 -0.5287 -0.0975
H -1.6074 2.8962 -1.1427
H 2.2121 -2.2735 0.8372
H 1.9994 -3.1454 3.1961
H -2.3625 2.2979 -2.6221
C -1.6008 -0.3108 -2.4150
H 0.9756 0.6464 -2.6512
H -0.1627 1.4474 0.2040
C 0.8428 -0.7926 1.3272
H -0.8808 -1.1179 -2.5242
H -0.1182 1.7238 -3.5281
H -2.8887 1.6817 -1.0533
C 1.5310 -1.3142 4.0938
C 0.2146 1.4142 -2.5362